## Calculated enthalpies of isomers (isolated molecules, 298.15 K)

### C12H15F4N5O (±0.3 kcal/mol)

isomer: relative enthalpy (kcal/mol)
CO[C@@H]1[C@@H](CN)C[C@](/N=N/c2ccncn2)(C(F)(F)F)[C@H]1F: 0.0
CO[C@@H]1[C@@H](CN)C[C@@](/N=N/c2ccncn2)(C(F)(F)F)[C@@H]1F: 1.8

### C12H14O2 (±0.2 kcal/mol)

O=C1[C@@H](c2ccco2)CC[C@@H]1C1CC1: 0.0
O=C1[C@H](C2CC2)CC[C@@H]1c1ccco1: 0.3

### C14H17N5 (±0.8 kcal/mol)

C[C@@H](c1ccc(C#N)cc1)c1nnn(C(C)(C)C)n1: 0.0
Nc1cc2c(cc1NCc1cccnn1)CCNC2: 8.0
c1ccc2c(N[C@@H]3N[C@@H]4CCNC[C@H]34)nncc2c1: 18.9
c1cc(CC[C@@H]2CCCNc3nnncc32)ccn1: 19.6
N#Cc1cc(/N=N/[C@@H]2C[C@@H]3CCCN[C@@H]3C2)ccn1: 21.1
c1cc(NC[C@@]23CCc4nnncc4[C@@H]2CC3)c[nH]1: 43.6
CN(C/C=C/c1cc2ccnnc2cn1)[C@@H]1CCN1: 49.9
CC(C)(C)c1[nH]nnc1C#Cc1ccc(NN)cc1: 51.4

### C10H16O2S (±0.6 kcal/mol)

C=C[C@@H](OC/C=C/[S@](C)=O)C(=C)C: 0.0
C=C[C@@H](C[C@H](C=C)[S@@](C)=O)[C@H]1CO1: 4.6